Reaction thermochemistry (calculated, gas phase, 298.15 K, ±0.6 kcal/mol):

{"reaction": "OC1CC2CC1CCC2Cl + Cl = OC1CC2CCCC1C2 + ClCl", "type": "reverse of the chlorination of a saturated carbon", "heat_of_reaction_kcal_per_mol": 32.8, "gibbs_energy_of_reaction_kcal_per_mol": 32.2, "log10_k": -23.6}
{"reaction": "O=C1CC2CCCC1C2 + [H][H] = OC1CC2CCCC1C2", "type": "reverse of the loss of hydrogen from the alcohol", "heat_of_reaction_kcal_per_mol": -12.5, "gibbs_energy_of_reaction_kcal_per_mol": -3.6, "log10_k": 2.6}